Computed enthalpies of homolysis of NC(=O)C1CC(F)CC1O (gas phase, 298.15 K, ±2 kJ/mol):

bond	radicals formed	enthalpy of homolysis (kJ/mol)
C-N	amino radical, [NH2] + O=[C]C1CC(F)CC1O	422.3
C-C	N[C]=O + OC1[CH]CC(F)C1	364.6
C-F	NC(=O)C1C[CH]CC1O + fluorine atom, [F]	474.1
C-O	NC(=O)C1[CH]CC(F)C1 + hydroxyl radical, [OH]	401.5
N-H	[NH]C(=O)C1CC(F)CC1O + hydrogen atom, [H]	482.5
C-H	NC(=O)[C]1CC(F)CC1O + hydrogen atom, [H]	384.4
C-H	NC(=O)C1[CH]C(F)CC1O + hydrogen atom, [H]	417.5
C-H	NC(=O)C1C[C](F)CC1O + hydrogen atom, [H]	416.3
C-H	NC(=O)C1CC(F)[CH]C1O + hydrogen atom, [H]	420.8
C-H	NC(=O)C1CC(F)C[C]1O + hydrogen atom, [H]	400.7
O-H	NC(=O)C1CC(F)CC1[O] + hydrogen atom, [H]	448.9